Electron affinities of radicals (calculated, gas phase, 298.15 K, ±0.5 kcal/mol)

radical: anion, electron affinity (kcal/mol)
- C=CCOC(=O)[CH]CF: C=CCOC(=O)[CH-]CF, 51.3
- O=C1[CH]C(S)CCN1C(F)(F)F: O=C1[CH-]C(S)CCN1C(F)(F)F, 54.3
- O=C1CC([S])CCN1C(F)(F)F: O=C1CC([S-])CCN1C(F)(F)F, 64.0
- [O]CC1CCC(O)C1: [O-]CC1CCC(O)C1, 62.2
- [O]C1CCC(CO)C1: [O-]C1CCC(CO)C1, 62.7
- [CH2]C(=O)OCCc1ccc(C)cc1: [CH2-]C(=O)OCCc1ccc(C)cc1, 43.9
- [NH]CC1CC(S)C(=O)O1: [NH-]CC1CC(S)C(=O)O1, 34.6
- NCC1C[C](S)C(=O)O1: NCC1C[C-](S)C(=O)O1, 43.1
- NCC1CC([S])C(=O)O1: NCC1CC([S-])C(=O)O1, 63.6
- [CH2]C(=O)OC(O)(Cc1ccc(Cl)cc1)OC: [CH2-]C(=O)OC(O)(Cc1ccc(Cl)cc1)OC, 60.4
- CC(C)c1ccc2c(c1)[N]C(CN)=N2: CC(C)c1ccc2nc(CN)[n-]c2c1, 72.1